## Isomers (calculated, isolated molecules, 298.15 K)

### C17H23ClN2 (±0.3 kcal/mol)

| isomer | enthalpy above the lowest of these (kcal/mol) |
| --- | --- |
| CC[C@]12CCC[C@H](Cl)[C@H](/C=C\c3ccncn3)[C@@H]1CC2 | 9.1 |
| CC[C@]12CCC[C@H](Cl)[C@@H](/C=C/c3ccncn3)[C@@H]1CC2 | 3.7 |
| CC[C@]12CCC[C@H](Cl)[C@@H](/C=C\c3ccncn3)[C@H]1CC2 | 3.5 |
| CC[C@]12CCC[C@H](Cl)[C@H](/C=C/c3ccncn3)[C@H]1CC2 | 0.0 |

### C6H6O3S (±0.5 kcal/mol)

| isomer | enthalpy above the lowest of these (kcal/mol) |
| --- | --- |
| c1csc([C@H]2COOO2)c1 | 48.5 |
| c1csc([C@H]2OCOO2)c1 | 0.0 |

### C11H12OS (±0.2 kcal/mol)

| isomer | enthalpy above the lowest of these (kcal/mol) |
| --- | --- |
| C=CCS/C=C/Oc1ccccc1 | 0.3 |
| C=CCS/C=C\Oc1ccccc1 | 0.0 |

### C4H4F3N (±0.4 kcal/mol)

| isomer | enthalpy above the lowest of these (kcal/mol) |
| --- | --- |
| N[C@H]1C=C1C(F)(F)F | 21.8 |
| NC1=C[C@H]1C(F)(F)F | 10.4 |
| NCC#CC(F)(F)F | 8.8 |
| NC=C=CC(F)(F)F | 0.0 |

### C11H13NO3 (±0.2 kcal/mol)

| isomer | enthalpy above the lowest of these (kcal/mol) |
| --- | --- |
| CC(=O)O/C=C(/O)Cc1ccc(N)cc1 | 3.2 |
| CC(=O)O/C=C(\O)Cc1ccc(N)cc1 | 0.0 |

### C5H7NO (±0.17 kcal/mol)

| isomer | enthalpy above the lowest of these (kcal/mol) |
| --- | --- |
| CC(=O)/C=C\C=N | 2.4 |
| CC(=O)/C=C/C=N | 0.0 |